## Proton affinities of CC(C)(C)N1CCOC(Br)C1 (calculated, isolated molecules, 298.15 K, machine-learned potential, ±0.02 eV)

| ion formed | atom | proton affinity (eV) |
| --- | --- | --- |
| CC(C)(C)[NH+]1CCOC(Br)C1 | N | 9.998 |
| CC(C)(C)N1CC[OH+]C(Br)C1 | O | 8.278 |